Computed conformers (isolated molecules, atoms numbered as in the SMILES, hydrogens last, machine-learned potential, ±0.1 kcal/mol)

**COC(=O)[C@@H]1CC[C@@H](C)[C@@H](Cl)C1**

| conformer | shape | relative energy (kcal/mol) |
| --- | --- | --- |
| 1 | C1-O2-C3-O4 0°; O2-C3-C5-C6 -76°; C3 on C5 equatorial; C9 on C8 equatorial; Cl11 on C10 axial | 0.00 |
| 2 | C1-O2-C3-O4 1°; O2-C3-C5-C6 -167°; C3 on C5 equatorial; C9 on C8 equatorial; Cl11 on C10 axial | 0.32 |
| 3 | C1-O2-C3-O4 0°; O2-C3-C5-C6 65°; C3 on C5 equatorial; C9 on C8 equatorial; Cl11 on C10 axial | 1.14 |
| 4 | C1-O2-C3-O4 0°; O2-C3-C5-C6 -57°; C3 on C5 axial; C9 on C8 axial; Cl11 on C10 equatorial | 2.15 |
| 5 | C1-O2-C3-O4 -1°; O2-C3-C5-C6 173°; C3 on C5 axial; C9 on C8 axial; Cl11 on C10 equatorial | 2.31 |

**COC(=O)[C@@H]1CC[C@@H](C)[C@H](Cl)C1**

| conformer | shape | relative energy (kcal/mol) |
| --- | --- | --- |
| 1 | C1-O2-C3-O4 2°; O2-C3-C5-C6 -163°; C3 on C5 equatorial; C9 on C8 equatorial; Cl11 on C10 equatorial | 0.00 |
| 2 | C1-O2-C3-O4 0°; O2-C3-C5-C6 60°; C3 on C5 equatorial; C9 on C8 equatorial; Cl11 on C10 equatorial | 0.66 |
| 3 | C1-O2-C3-O4 1°; O2-C3-C5-C6 -168° | 5.80 |
| 4 | C1-O2-C3-O4 0°; O2-C3-C5-C6 -125° | 6.37 |

**COC(=O)[C@@H]1CC[C@H](C)[C@@H](Cl)C1**

| conformer | shape | relative energy (kcal/mol) |
| --- | --- | --- |
| 1 | C1-O2-C3-O4 -1°; O2-C3-C5-C6 -78°; C3 on C5 equatorial; C9 on C8 axial; Cl11 on C10 axial | 0.00 |
| 2 | C1-O2-C3-O4 0°; O2-C3-C5-C6 66°; C3 on C5 equatorial; C9 on C8 axial; Cl11 on C10 axial | 1.13 |
| 3 | C1-O2-C3-O4 -1°; O2-C3-C5-C6 -78° | 4.66 |

**COC(=O)[C@@H]1CC[C@@H](C=O)[C@@H](S)C1**

| conformer | shape | relative energy (kcal/mol) |
| --- | --- | --- |
| 1 | C1-O2-C3-O4 1°; O2-C3-C5-C6 -158°; C7-C8-C9-O10 139°; C8-C11-S12-H25 -70°; C3 on C5 equatorial; C9 on C8 equatorial; S12 on C11 axial | 0.00 |
| 2 | C1-O2-C3-O4 0°; O2-C3-C5-C6 -59°; C7-C8-C9-O10 111°; C8-C11-S12-H25 68°; C3 on C5 axial; C9 on C8 axial; S12 on C11 equatorial | 0.42 |
| 3 | C1-O2-C3-O4 -1°; O2-C3-C5-C6 -78°; C7-C8-C9-O10 -12°; C8-C11-S12-H25 57°; C3 on C5 equatorial; C9 on C8 equatorial; S12 on C11 axial | 0.63 |
| 4 | C1-O2-C3-O4 -1°; O2-C3-C5-C6 -78°; C7-C8-C9-O10 -4°; C8-C11-S12-H25 -63°; C3 on C5 equatorial; C9 on C8 equatorial; S12 on C11 axial | 0.99 |
| 5 | C1-O2-C3-O4 0°; O2-C3-C5-C6 63°; C7-C8-C9-O10 -13°; C8-C11-S12-H25 58°; C3 on C5 equatorial; C9 on C8 equatorial; S12 on C11 axial | 1.64 |

**COC(=O)[C@@H]1CC[C@H](C=O)[C@@H](S)C1**

| conformer | shape | relative energy (kcal/mol) |
| --- | --- | --- |
| 1 | C1-O2-C3-O4 1°; O2-C3-C5-C6 -53°; C7-C8-C9-O10 94°; C8-C11-S12-H25 -168°; C3 on C5 axial; C9 on C8 equatorial; S12 on C11 equatorial | 0.00 |
| 2 | C1-O2-C3-O4 0°; O2-C3-C5-C6 -57°; C7-C8-C9-O10 0°; C8-C11-S12-H25 67°; C3 on C5 axial; C9 on C8 equatorial; S12 on C11 equatorial | 0.16 |
| 3 | C1-O2-C3-O4 0°; O2-C3-C5-C6 -130°; C7-C8-C9-O10 94°; C8-C11-S12-H25 57°; C3 on C5 axial; C9 on C8 equatorial; S12 on C11 equatorial | 0.30 |
| 4 | C1-O2-C3-O4 1°; O2-C3-C5-C6 -173°; C7-C8-C9-O10 -133°; C8-C11-S12-H25 62°; C3 on C5 equatorial; C9 on C8 axial; S12 on C11 axial | 0.31 |
| 5 | C1-O2-C3-O4 -1°; O2-C3-C5-C6 58°; C7-C8-C9-O10 -132°; C8-C11-S12-H25 65°; C3 on C5 equatorial; C9 on C8 axial; S12 on C11 axial | 1.15 |

**COC(=O)[C@@H]1CC[C@H](C=O)[C@H](S)C1**

| conformer | shape | relative energy (kcal/mol) |
| --- | --- | --- |
| 1 | C1-O2-C3-O4 0°; O2-C3-C5-C6 -69°; C7-C8-C9-O10 8°; C8-C11-S12-H25 -83°; C3 on C5 equatorial; C9 on C8 axial; S12 on C11 equatorial | 0.00 |
| 2 | C1-O2-C3-O4 5°; O2-C3-C5-C6 175°; C7-C8-C9-O10 12°; C8-C11-S12-H25 171°; C3 on C5 axial; C9 on C8 equatorial; S12 on C11 axial | 0.52 |
| 3 | C1-O2-C3-O4 1°; O2-C3-C5-C6 -160°; C7-C8-C9-O10 22°; C8-C11-S12-H25 60°; C3 on C5 equatorial; C9 on C8 axial; S12 on C11 equatorial | 0.76 |
| 4 | C1-O2-C3-O4 0°; O2-C3-C5-C6 -171°; C7-C8-C9-O10 10°; C8-C11-S12-H25 170°; C3 on C5 equatorial; C9 on C8 axial; S12 on C11 equatorial | 0.84 |
| 5 | C1-O2-C3-O4 1°; O2-C3-C5-C6 73°; C7-C8-C9-O10 14°; C8-C11-S12-H25 62°; C3 on C5 equatorial; C9 on C8 axial; S12 on C11 equatorial | 0.95 |